## Electron affinities of radicals (calculated, isolated molecules, 298.15 K, ±0.02 eV)

radical: anion; electron affinity (eV)
c1nc2c(s1)CC[N]2: c1nc2c(s1)CC[N-]2; 1.356